Distorted molecules, calculated positions (bohr) and forces (hartree/bohr, ±0.00018). Atoms in the order of the SMILES, hydrogens last

NCCCCN[N+](=O)[O-]

Energy above the relaxed shape: 0.0104 hartree

atom x y z Fx Fy Fz
N1 3.058 1.601 1.326 0.0380 -0.0001 -0.0138
C2 2.460 -1.102 1.637 0.0011 0.0013 0.0078
C3 -0.315 -1.439 2.517 0.0274 0.0061 0.0175
C4 -2.339 -1.389 0.522 0.0053 -0.0142 -0.0156
C5 -2.849 1.155 -0.714 0.0103 -0.0161 -0.0027
N6 -0.801 2.111 -2.241 -0.0030 -0.0127 -0.0379
N7 -0.197 0.619 -4.403 0.0284 0.0444 0.0258
O8 1.997 0.889 -5.207 -0.0217 -0.0083 0.0077
O9 -1.875 -0.559 -5.323 -0.0181 -0.0231 -0.0178
H10 4.920 1.800 0.609 -0.0319 -0.0035 0.0115
H11 3.089 2.469 3.024 -0.0011 0.0003 0.0035
H12 3.778 -2.049 3.015 -0.0134 0.0076 -0.0114
H13 2.735 -2.011 -0.205 -0.0006 0.0007 0.0035
H14 -0.639 -0.097 4.113 -0.0019 -0.0055 -0.0128
H15 -0.296 -3.278 3.391 -0.0061 -0.0095 0.0042
H16 -4.084 -2.074 1.376 -0.0021 0.0002 -0.0017
H17 -1.787 -2.812 -0.976 -0.0091 0.0150 0.0137
H18 -3.144 2.577 0.672 -0.0040 0.0126 0.0144
H19 -4.520 1.010 -1.837 -0.0093 0.0020 -0.0092
H20 0.841 2.420 -1.349 0.0119 0.0026 0.0133

Bond to hydrogen, length, relaxed length, force on H away from its neighbour:
N1–H10 2.005 1.913 -0.0341
N1–H11 1.907 1.913 0.0032
C2–H12 2.129 2.065 -0.0191
C2–H13 2.072 2.062 -0.0035
C3–H14 2.110 2.069 -0.0129
C3–H15 2.036 2.062 0.0103
C4–H16 2.060 2.063 0.0010
C4–H17 2.139 2.064 -0.0219
C5–H18 2.008 2.060 0.0195
C5–H19 2.019 2.052 0.0127
N6–H20 1.894 1.937 0.0170

C=C(C)CNC(=O)Cc1ccc(N)cc1

Energy above the relaxed shape: 0.0777 hartree

atom x y z Fx Fy Fz
C1 -4.151 -4.031 4.468 -0.0127 -0.0925 -0.1093
C2 -1.849 -3.952 3.542 0.0215 -0.0350 -0.0267
C3 -0.948 -5.693 1.284 0.0094 0.0804 0.0340
C4 0.066 -2.364 4.782 0.0117 0.0332 -0.0152
N5 1.206 -0.465 3.006 -0.0047 -0.0137 -0.0076
C6 3.688 -0.794 2.163 -0.0726 0.0759 -0.0012
O7 5.120 -2.153 3.149 0.0518 -0.0560 0.0234
C8 4.441 1.260 0.301 0.0261 -0.0296 -0.0373
C9 2.366 2.265 -1.350 0.0210 -0.0541 -0.0276
C10 1.252 4.517 -1.001 -0.0022 0.0277 0.0225
C11 -0.718 5.397 -2.541 0.0026 0.0523 0.0501
C12 -1.544 3.867 -4.314 -0.0624 -0.0032 -0.0790
N13 -3.897 4.704 -5.864 0.0464 -0.0486 0.0288
C14 -0.305 1.515 -4.817 -0.0900 0.0201 -0.0600
C15 1.564 0.664 -3.453 0.0255 0.0468 0.0613
H16 -4.843 -2.928 5.744 -0.0368 0.0659 0.0817
H17 -5.558 -5.309 3.393 0.0212 0.0212 0.0243
H18 -0.295 -4.411 -0.175 0.0029 0.0060 -0.0053
H19 0.678 -6.698 1.790 0.0188 -0.0239 0.0105
H20 -2.384 -6.677 0.462 -0.0388 -0.0347 -0.0130
H21 -0.789 -1.308 6.291 -0.0066 0.0050 0.0075
H22 1.553 -3.451 5.654 0.0102 -0.0030 -0.0052
H23 0.024 0.691 1.918 0.0163 -0.0218 0.0182
H24 5.360 2.795 1.247 0.0061 0.0051 0.0121
H25 5.980 0.239 -0.890 -0.0244 0.0223 0.0157
H26 1.840 5.652 0.620 0.0001 -0.0010 -0.0058
H27 -1.642 7.282 -2.094 0.0134 -0.0278 -0.0089
H28 -4.072 6.557 -6.020 0.0054 0.0205 0.0058
H29 -3.775 4.027 -7.636 0.0012 -0.0050 -0.0032
H30 -1.234 0.400 -6.350 0.0154 0.0069 0.0120
H31 2.379 -1.025 -3.930 0.0242 -0.0398 -0.0026

Bond to hydrogen, length, relaxed length, force on H away from its neighbour:
C1–H16 1.823 2.042 0.1110
C1–H17 2.184 2.043 -0.0380
C3–H18 2.049 2.062 0.0085
C3–H19 1.977 2.062 0.0303
C3–H20 1.925 2.055 0.0522
C4–H21 2.031 2.060 0.0110
C4–H22 2.038 2.061 0.0068
N5–H23 1.979 1.902 -0.0325
C8–H24 2.024 2.062 0.0123
C8–H25 2.198 2.058 -0.0360
C10–H26 2.064 2.047 -0.0051
C11–H27 2.146 2.046 -0.0320
N13–H28 1.868 1.902 0.0193
N13–H29 1.901 1.900 0.0048
C14–H30 2.111 2.047 -0.0191
C15–H31 1.935 2.045 0.0456

C=C(/C=C\c1ccncc1)C(C)(C)C

Energy above the relaxed shape: 0.0226 hartree

atom x y z Fx Fy Fz
C1 3.240 0.277 0.694 -0.0341 0.0440 -0.0067
C2 0.959 1.426 1.060 0.0207 -0.0350 0.0044
C3 -1.018 0.154 2.598 0.0099 -0.0378 -0.0118
C4 -1.728 -2.343 2.481 -0.0050 0.0282 0.0281
C5 -0.936 -4.269 0.677 -0.0104 0.0066 -0.0265
C6 -0.677 -3.749 -1.937 0.0068 -0.0236 0.0114
C7 -0.111 -5.677 -3.616 0.0061 -0.0263 0.0378
N8 0.253 -8.119 -2.800 -0.0119 0.0287 -0.0322
C9 -0.274 -8.527 -0.411 0.0290 -0.0751 -0.0095
C10 -0.803 -6.791 1.337 -0.0179 0.0347 0.0555
C11 0.292 3.926 0.049 -0.0220 0.0397 -0.0147
C12 -2.228 3.758 -1.519 0.0331 0.0177 0.0036
C13 -0.158 5.839 2.243 -0.0259 -0.0042 -0.0170
C14 2.329 5.083 -1.651 -0.0034 -0.0242 -0.0219
H15 4.683 1.148 -0.415 0.0058 0.0045 -0.0047
H16 3.673 -1.418 1.547 0.0059 -0.0360 0.0165
H17 -1.827 1.259 4.064 -0.0094 0.0078 0.0102
H18 -3.062 -2.976 4.021 0.0157 0.0052 -0.0203
H19 -0.816 -1.907 -2.624 -0.0048 0.0271 -0.0079
H20 0.148 -5.356 -5.571 0.0022 0.0038 -0.0160
H21 0.008 -10.547 0.188 -0.0068 0.0215 -0.0053
H22 -1.161 -7.300 3.325 0.0032 -0.0008 -0.0128
H23 -1.891 2.552 -3.107 -0.0017 -0.0078 -0.0120
H24 -3.733 3.036 -0.423 -0.0167 -0.0082 0.0122
H25 -2.708 5.651 -2.197 -0.0004 -0.0034 0.0005
H26 -0.585 7.753 1.496 0.0019 -0.0127 0.0031
H27 -1.735 5.240 3.463 0.0046 0.0039 -0.0053
H28 1.481 5.926 3.359 0.0233 0.0040 0.0170
H29 2.733 3.836 -3.340 -0.0039 0.0121 0.0183
H30 4.067 5.371 -0.655 0.0114 0.0003 0.0070
H31 1.749 6.894 -2.386 -0.0055 0.0057 -0.0009

Bond to hydrogen, length, relaxed length, force on H away from its neighbour:
C1–H15 2.018 2.039 0.0087
C1–H16 1.946 2.043 0.0399
C3–H17 2.006 2.050 0.0155
C4–H18 2.134 2.050 -0.0260
C6–H19 1.971 2.039 0.0284
C7–H20 1.998 2.045 0.0166
C9–H21 2.126 2.044 -0.0228
C10–H22 2.083 2.044 -0.0126
C12–H23 2.022 2.062 0.0138
C12–H24 1.997 2.060 0.0222
C12–H25 2.067 2.061 -0.0032
C13–H26 2.099 2.061 -0.0131
C13–H27 2.082 2.057 -0.0077
C13–H28 1.985 2.061 0.0290
C14–H29 2.138 2.061 -0.0223
C14–H30 2.024 2.060 0.0133
C14–H31 2.039 2.061 0.0070

CC(=O)N/C=C/[C@H](C=O)C(C)=O

Energy above the relaxed shape: 0.0375 hartree

atom x y z Fx Fy Fz
C1 5.473 4.102 5.286 0.0563 -0.0328 0.0350
C2 4.851 2.537 2.990 0.0068 -0.0037 0.0020
O3 6.459 1.758 1.550 -0.0015 0.0007 -0.0008
N4 2.323 2.082 2.612 -0.0002 0.0012 0.0020
C5 1.446 0.706 0.554 0.0001 -0.0001 -0.0010
C6 -0.988 0.191 0.139 -0.0003 0.0000 -0.0001
C7 -1.868 -1.239 -2.139 0.0002 0.0005 0.0002
C8 -2.852 0.641 -4.091 0.0000 -0.0001 0.0001
O9 -4.945 0.612 -4.982 -0.0001 0.0000 0.0000
C10 -3.911 -3.182 -1.519 0.0002 0.0000 0.0003
C11 -4.374 -5.190 -3.468 -0.0003 -0.0003 -0.0006
O12 -5.073 -3.068 0.443 -0.0002 0.0001 0.0001
H13 7.508 2.948 6.570 -0.0688 0.0391 -0.0434
H14 6.096 5.958 4.657 0.0047 -0.0018 0.0026
H15 3.884 4.325 6.568 0.0028 -0.0022 0.0032
H16 1.070 2.754 3.870 0.0000 -0.0004 -0.0002
H17 2.949 0.077 -0.679 -0.0002 0.0000 0.0003
H18 -2.445 0.818 1.431 0.0001 0.0000 0.0001
H19 -0.259 -2.184 -3.032 0.0002 -0.0002 -0.0001
H20 -1.468 2.113 -4.609 0.0001 0.0000 -0.0001
H21 -2.679 -6.342 -3.691 0.0000 0.0001 0.0000
H22 -4.785 -4.310 -5.284 0.0001 -0.0001 0.0003
H23 -5.946 -6.373 -2.887 0.0002 0.0001 -0.0001

Bond to hydrogen, length, relaxed length, force on H away from its neighbour:
C1–H13 2.669 2.053 -0.0903
C1–H14 2.056 2.056 -0.0010
C1–H15 2.054 2.054 -0.0004
N4–H16 1.898 1.898 -0.0003
C5–H17 2.043 2.043 -0.0003
C6–H18 2.046 2.046 0.0000
C7–H19 2.069 2.069 0.0003
C8–H20 2.086 2.086 0.0001
C11–H21 2.062 2.062 -0.0001
C11–H22 2.059 2.059 -0.0003
C11–H23 2.051 2.051 -0.0002

O/N=C(/COC(F)(F)F)C(F)(F)F

Energy above the relaxed shape: 0.0092 hartree

atom x y z Fx Fy Fz
O1 1.292 4.112 3.974 0.0161 0.0206 0.0132
N2 -0.286 2.291 3.245 -0.0148 -0.0166 -0.0007
C3 0.135 1.544 1.020 0.0050 -0.0059 -0.0333
C4 -1.564 -0.455 0.012 0.0158 0.0024 -0.0314
O5 -0.047 -2.693 -0.365 0.0046 0.0200 0.0241
C6 -1.094 -4.494 -1.670 -0.0129 -0.0162 -0.0429
F7 0.368 -6.486 -1.637 0.0113 -0.0063 -0.0017
F8 -1.396 -3.772 -4.168 -0.0013 -0.0073 0.0212
F9 -3.367 -5.278 -0.886 -0.0021 0.0117 0.0028
C10 2.244 2.617 -0.728 -0.0178 -0.0044 0.0078
F11 2.049 1.587 -3.065 0.0065 0.0073 0.0193
F12 2.002 5.125 -0.985 0.0040 -0.0098 -0.0014
F13 4.499 2.108 0.265 -0.0029 0.0019 -0.0111
H14 0.807 4.338 5.695 0.0024 0.0070 0.0077
H15 -3.064 -0.837 1.235 -0.0193 -0.0062 0.0258
H16 -2.401 0.077 -1.804 0.0056 0.0018 0.0007

Bond to hydrogen, length, relaxed length, force on H away from its neighbour:
O1–H14 1.802 1.816 0.0076
C4–H15 1.973 2.054 0.0319
C4–H16 2.069 2.059 -0.0024

CC(=O)N/C=N\C(=O)CNC(C)=O

Energy above the relaxed shape: 0.1760 hartree

atom x y z Fx Fy Fz
C1 7.480 -1.175 4.432 -0.0207 0.1421 0.1754
C2 5.129 -2.155 5.044 -0.0496 -0.0733 -0.0203
O3 5.007 -3.835 6.530 -0.0204 -0.0235 0.0472
N4 3.146 -1.840 3.315 -0.0289 -0.0266 0.0342
C5 0.832 -2.973 3.335 -0.0083 -0.0157 0.0147
N6 -1.190 -2.506 1.827 0.0610 -0.1005 0.1312
C7 -0.790 -0.662 0.355 -0.1991 -0.0042 -0.0668
O8 0.878 0.479 -0.285 0.1876 0.1102 -0.0482
C9 -3.302 -0.145 -0.973 -0.0552 -0.0685 -0.0510
N10 -3.265 1.513 -3.221 0.1493 -0.0596 0.1356
C11 -5.221 2.101 -4.287 -0.0763 0.1105 -0.1460
C12 -4.817 4.273 -6.475 0.0139 -0.0391 0.0727
O13 -7.277 1.238 -4.135 -0.0608 -0.0354 0.0281
H14 8.706 -1.716 5.943 0.0141 -0.0029 -0.0014
H15 7.962 -1.467 2.813 0.0619 -0.0396 -0.1878
H16 7.176 1.019 4.596 0.0152 -0.0324 -0.0051
H17 3.287 -0.526 2.144 0.0102 0.0625 -0.0591
H18 0.865 -4.389 4.891 -0.0145 0.0062 -0.0169
H19 -4.897 0.190 0.281 0.0039 0.0123 0.0027
H20 -4.094 -2.178 -1.837 0.0263 0.0444 0.0253
H21 -1.470 2.117 -3.417 -0.0077 0.0148 -0.0139
H22 -5.342 3.435 -8.119 -0.0124 -0.0255 -0.0506
H23 -6.056 5.794 -6.139 -0.0058 0.0218 0.0094
H24 -2.837 4.562 -6.377 0.0162 0.0219 -0.0096

Bond to hydrogen, length, relaxed length, force on H away from its neighbour:
C1–H14 2.020 2.048 0.0083
C1–H15 1.714 2.059 0.2015
C1–H16 2.221 2.059 -0.0345
N4–H17 1.766 1.915 0.0865
C5–H18 2.104 2.047 -0.0169
C9–H19 2.056 2.063 0.0006
C9–H20 2.347 2.064 -0.0567
N10–H21 1.904 1.898 -0.0011
C12–H22 1.918 2.056 0.0579
C12–H23 1.990 2.055 0.0219
C12–H24 2.003 2.055 0.0187

NC(=O)C(=O)/C=C\[C@H](O)[SiH3]

Energy above the relaxed shape: 0.1053 hartree

atom x y z Fx Fy Fz
N1 -4.220 4.498 -2.835 -0.0037 0.0399 -0.0615
C2 -2.146 3.328 -3.552 0.1045 -0.0013 -0.0734
O3 -0.709 3.810 -5.697 -0.0862 -0.0283 0.1165
C4 -1.246 1.362 -1.465 -0.0209 0.0121 -0.0149
O5 -2.435 1.336 0.550 0.0121 -0.0027 -0.0159
C6 0.855 -0.180 -2.212 0.0459 -0.0420 0.0194
C7 1.894 -2.233 -0.872 -0.0091 0.0479 0.0378
C8 1.098 -3.335 1.822 0.0331 -0.0373 -0.0984
O9 -1.446 -3.727 1.510 -0.0607 0.0581 0.0337
Si10 2.713 -1.512 4.424 0.0115 -0.1311 0.0236
H11 -4.559 6.045 -3.965 -0.0042 -0.0133 0.0107
H12 -4.625 4.697 -1.054 -0.0073 -0.0072 0.0342
H13 2.020 0.495 -3.789 -0.0158 -0.0030 0.0018
H14 3.763 -2.861 -1.261 0.0123 -0.0034 -0.0215
H15 1.844 -5.386 1.555 0.0003 0.0321 0.0181
H16 -2.169 -1.893 1.531 0.0083 -0.0504 -0.0003
H17 5.459 -1.945 4.119 -0.0022 0.0095 0.0002
H18 1.692 -3.265 6.639 0.0152 0.0246 -0.0138
H19 1.628 0.669 4.421 -0.0330 0.0958 0.0039

Bond to hydrogen, length, relaxed length, force on H away from its neighbour:
N1–H11 1.946 1.894 -0.0161
N1–H12 1.837 1.896 0.0340
C6–H13 2.074 2.041 -0.0112
C7–H14 2.010 2.053 0.0167
C8–H15 2.199 2.064 -0.0320
O9–H16 1.971 1.833 -0.0499
Si10–H17 2.797 2.791 -0.0037
Si10–H18 3.004 2.782 -0.0297
Si10–H19 2.436 2.786 0.1005